Bond strengths (calculated, gas phase, 298.15 K, some bonds left out, machine-learned potential, ±0.02 eV)

**CC(C)(C)c1cccc(CCS(C)(=O)=O)c1**

| bond | radicals formed | bond dissociation enthalpy (eV) |
| --- | --- | --- |
| C-C | [CH3] + C[C](C)c1cccc(CCS(C)(=O)=O)c1 | 3.311 |
| C-C | C[C](C)C + CS(=O)(=O)CCc1c[c]ccc1 | 4.307 |
| C-C | CC(C)(C)c1c[c]ccc1 + [CH2]CS(C)(=O)=O | 4.497 |
| C-C | [CH2]c1cccc(C(C)(C)C)c1 + [CH2]S(C)(=O)=O | 3.581 |
| C-S | [CH2]Cc1cccc(C(C)(C)C)c1 + C[S](=O)=O | 3.232 |
| C-S | CC(C)(C)c1cccc(CC[S](=O)=O)c1 + [CH3] | 3.153 |
| C-H | [CH2]C(C)(C)c1cccc(CCS(C)(=O)=O)c1 + [H] | 4.432 |
| C-H | CC(C)(C)c1[c]ccc(CCS(C)(=O)=O)c1 + [H] | 4.846 |
| C-H | CC(C)(C)c1c[c]cc(CCS(C)(=O)=O)c1 + [H] | 4.873 |
| C-H | CC(C)(C)c1cc[c]c(CCS(C)(=O)=O)c1 + [H] | 4.889 |
| C-H | CC(C)(C)c1cccc([CH]CS(C)(=O)=O)c1 + [H] | 3.831 |
| C-H | CC(C)(C)c1cccc(C[CH]S(C)(=O)=O)c1 + [H] | 4.348 |
| C-H | [CH2]S(=O)(=O)CCc1cccc(C(C)(C)C)c1 + [H] | 4.528 |
| C-H | CC(C)(C)c1[c]c(CCS(C)(=O)=O)ccc1 + [H] | 4.836 |

**CC(=O)Nc1cc(C=O)cc(OC(C)=O)c1**

| bond | radicals formed | bond dissociation enthalpy (eV) |
| --- | --- | --- |
| C-C | [CH3] + CC(=O)Oc1cc(C=O)cc(N[C]=O)c1 | 3.844 |
| C-N | C[C]=O + CC(=O)Oc1cc([NH])cc(C=O)c1 | 3.660 |
| C-N | CC([NH])=O + CC(=O)Oc1c[c]cc(C=O)c1 | 4.801 |
| C-C | CC(=O)Nc1c[c]cc(OC(C)=O)c1 + [CH]=O | 4.323 |
| C-O | CC(=O)Nc1c[c]cc(C=O)c1 + CC([O])=O | 4.340 |
| C-O | CC(=O)Nc1cc([O])cc(C=O)c1 + C[C]=O | 3.375 |
| C-C | CC(=O)Nc1cc(C=O)cc(O[C]=O)c1 + [CH3] | 4.085 |
| C-H | [CH2]C(=O)Nc1cc(C=O)cc(OC(C)=O)c1 + [H] | 4.249 |
| N-H | CC(=O)[N]c1cc(C=O)cc(OC(C)=O)c1 + [H] | 4.251 |
| C-H | CC(=O)Nc1[c]c(C=O)cc(OC(C)=O)c1 + [H] | 4.973 |
| C-H | CC(=O)Nc1cc([C]=O)cc(OC(C)=O)c1 + [H] | 3.974 |
| C-H | CC(=O)Nc1cc(C=O)[c]c(OC(C)=O)c1 + [H] | 4.970 |
| C-H | [CH2]C(=O)Oc1cc(C=O)cc(NC(C)=O)c1 + [H] | 4.274 |
| C-H | CC(=O)Nc1[c]c(OC(C)=O)cc(C=O)c1 + [H] | 4.917 |

**NCC=NCN**

| bond | radicals formed | bond dissociation enthalpy (eV) |
| --- | --- | --- |
| C-N | [NH2] + [CH2]C=NCN | 3.215 |
| C-C | [CH2]N + [CH]=NCN | 3.564 |
| C-N | [N]=CCN + [CH2]N | 3.038 |
| C-N | [CH2]N=CCN + [NH2] | 3.316 |
| N-H | [NH]CC=NCN + [H] | 4.340 |
| C-H | N[CH]C=NCN + [H] | 3.346 |
| C-H | NC[C]=NCN + [H] | 4.149 |
| C-H | N[CH]N=CCN + [H] | 3.391 |
| N-H | [NH]CN=CCN + [H] | 4.348 |

**NCc1cc(C2CC2)on1**

| bond | radicals formed | bond dissociation enthalpy (eV) |
| --- | --- | --- |
| C-N | [NH2] + [CH2]c1cc(C2CC2)on1 | 3.309 |
| C-C | [CH2]N + [c]1cc(C2CC2)on1 | 4.375 |
| C-C | NCc1c[c]on1 + [CH]1CC1 | 5.255 |
| N-H | [NH]Cc1cc(C2CC2)on1 + [H] | 4.360 |
| C-H | N[CH]c1cc(C2CC2)on1 + [H] | 3.541 |
| C-H | NCc1[c]c(C2CC2)on1 + [H] | 5.271 |
| C-H | NCc1cc([C]2CC2)on1 + [H] | 4.302 |
| C-H | NCc1cc(C2[CH]C2)on1 + [H] | 4.751 |

**O=S(=O)(c1ccncn1)C1OCCC2SCCC21**

| bond | radicals formed | bond dissociation enthalpy (eV) |
| --- | --- | --- |
| C-S | O=[S](=O)C1OCCC2SCCC21 + [c]1ccncn1 | 3.205 |
| C-S | O=[S](=O)c1ccncn1 + [CH]1OCCC2SCCC12 | 2.953 |
| C-H | O=S(=O)(c1[c]cncn1)C1OCCC2SCCC21 + [H] | 5.061 |
| C-H | O=S(=O)(c1c[c]ncn1)C1OCCC2SCCC21 + [H] | 4.697 |
| C-H | O=S(=O)(c1ccn[c]n1)C1OCCC2SCCC21 + [H] | 4.801 |
| C-H | O=S(=O)([C]1OCCC2SCCC12)c1ccncn1 + [H] | 4.019 |
| C-H | O=S(=O)(c1ccncn1)C1O[CH]CC2SCCC21 + [H] | 4.269 |
| C-H | O=S(=O)(c1ccncn1)C1OC[CH]C2SCCC21 + [H] | 4.337 |
| C-H | O=S(=O)(c1ccncn1)C1OCC[C]2SCCC21 + [H] | 3.911 |
| C-H | O=S(=O)(c1ccncn1)C1OCCC2S[CH]CC21 + [H] | 4.008 |
| C-H | O=S(=O)(c1ccncn1)C1OCCC2SC[CH]C21 + [H] | 4.327 |
| C-H | O=S(=O)(c1ccncn1)C1OCCC2SCC[C]21 + [H] | 4.124 |

**CC(=O)Nc1ncccc1F**

| bond | radicals formed | bond dissociation enthalpy (eV) |
| --- | --- | --- |
| C-C | [CH3] + O=[C]Nc1ncccc1F | 3.860 |
| C-N | C[C]=O + [NH]c1ncccc1F | 3.672 |
| C-N | CC([NH])=O + Fc1[c]nccc1 | 4.666 |
| C-F | CC(=O)Nc1[c]cccn1 + [F] | 5.305 |
| C-H | [CH2]C(=O)Nc1ncccc1F + [H] | 4.248 |
| N-H | CC(=O)[N]c1ncccc1F + [H] | 4.326 |
| C-H | CC(=O)Nc1n[c]ccc1F + [H] | 4.720 |
| C-H | CC(=O)Nc1nc[c]cc1F + [H] | 4.969 |
| C-H | CC(=O)Nc1ncc[c]c1F + [H] | 4.990 |

**O=NOCCCl**

| bond | radicals formed | bond dissociation enthalpy (eV) |
| --- | --- | --- |
| N-O | [N]=O + [O]CCCl | 1.783 |
| C-O | [O]N=O + [CH2]CCl | 2.542 |
| C-C | [CH2]ON=O + [CH2]Cl | 3.721 |
| C-Cl | [CH2]CON=O + [Cl] | 3.663 |
| C-H | O=NOC[CH]Cl + [H] | 4.248 |

**CSc1ccnc(NC(C)=O)n1**

| bond | radicals formed | bond dissociation enthalpy (eV) |
| --- | --- | --- |
| C-S | [CH3] + CC(=O)Nc1nccc([S])n1 | 3.350 |
| C-S | C[S] + CC(=O)Nc1n[c]ccn1 | 3.714 |
| C-N | CSc1ccn[c]n1 + CC([NH])=O | 4.885 |
| C-N | CSc1ccnc([NH])n1 + C[C]=O | 3.969 |
| C-C | CSc1ccnc(N[C]=O)n1 + [CH3] | 3.820 |
| C-H | [CH2]Sc1ccnc(NC(C)=O)n1 + [H] | 4.136 |
| C-H | CSc1[c]cnc(NC(C)=O)n1 + [H] | 5.042 |
| C-H | CSc1c[c]nc(NC(C)=O)n1 + [H] | 4.665 |
| N-H | CSc1ccnc([N]C(C)=O)n1 + [H] | 4.607 |
| C-H | [CH2]C(=O)Nc1nccc(SC)n1 + [H] | 4.248 |